# Geometry, computed (isolated molecules, Å, at the energy minimum)

## N#Cc1nccc(Cc2ccccc2)n1, C12H9N3

24
N#Cc1nccc(Cc2ccccc2)n1 C12H9N3
C 1.21 3.70 -1.75
N 2.28 2.83 0.16
H -0.50 -4.28 -1.50
C -0.64 -3.22 0.36
C 1.12 1.26 1.52
H -1.39 0.38 1.93
H -2.05 1.04 0.42
H -1.19 -0.06 -1.78
H -0.86 -2.25 -2.87
H -0.49 -4.10 0.97
C -0.83 -1.98 0.97
H 1.10 0.61 2.39
C -0.85 -2.18 -1.80
C -0.64 -3.32 -1.02
H -0.83 -1.91 2.05
C 1.18 2.84 -0.59
C 0.03 1.35 0.67
C -1.03 -0.84 0.21
C -1.21 0.51 0.86
C -1.04 -0.95 -1.18
N 0.06 2.15 -0.40
H 3.11 2.01 1.85
N 1.22 4.38 -2.69
C 2.23 2.03 1.22

Rotational constants (GHz): 1.227, 0.349, 0.305

## CSc1cc(Br)c(SC)o1, C6H7BrOS2

17
CSc1cc(Br)c(SC)o1 C6H7BrOS2
S -1.66 -1.96 0.86
H -3.02 -0.04 0.34
H 0.47 0.66 -2.91
H -3.91 -1.32 1.19
S 1.30 2.03 -1.09
C 1.41 1.15 -2.67
H 1.08 -1.52 2.39
H 1.63 1.90 -3.42
O -0.25 0.05 -0.16
Br 3.37 0.62 1.54
C -2.98 -0.76 1.16
C 0.96 0.69 -0.05
C 0.85 -0.89 1.55
C 1.66 0.13 0.98
H -2.82 -0.25 2.10
C -0.30 -0.90 0.82
H 2.22 0.42 -2.64

Rotational constants (GHz): 0.945, 0.425, 0.313

## CN[C@@H]1CN([C@](C)(C(=O)OC)c2ccn(C(F)F)n2)CN1C=O, C13H19F2N5O3

42
CN[C@@H]1CN([C@](C)(C(=O)OC)c2ccn(C(F)F)n2)CN1C=O C13H19F2N5O3
H 2.70 2.02 0.35
C -1.30 -1.89 3.15
H 5.04 -1.29 -1.27
C -1.12 1.15 1.40
N -0.27 0.31 0.56
H -2.74 -0.24 0.05
H -2.57 0.41 2.86
O 0.88 3.13 -1.12
C 0.01 -0.87 1.37
H 0.86 -0.75 2.06
C -1.21 2.66 -2.62
C 0.36 2.06 -1.00
H -0.57 1.61 2.24
H 1.41 2.34 1.49
C 4.40 -1.68 -2.05
H 0.21 -1.74 0.74
C 0.88 0.95 -0.07
H 2.30 0.80 1.55
C 1.88 1.56 0.90
N 3.07 -1.28 -1.81
H -4.82 -1.26 0.52
C 1.93 -1.67 -2.45
H -1.60 1.93 0.81
O -0.45 -2.72 3.41
N -1.22 -1.01 2.13
H -0.45 2.87 -3.36
C 0.91 -0.92 -1.92
H -1.46 3.58 -2.09
N 2.84 -0.30 -0.90
H -3.57 -2.13 1.42
N -3.17 -0.08 0.95
H -4.58 -0.92 2.23
O -0.73 1.68 -1.69
H -0.13 -0.96 -2.17
H 1.95 -2.44 -3.20
H -2.09 2.23 -3.07
F 4.82 -1.24 -3.26
C -4.07 -1.16 1.29
C 1.54 -0.08 -0.96
F 4.46 -3.03 -2.10
C -2.12 0.13 1.91
H -2.23 -1.78 3.73

Rotational constants (GHz): 0.347, 0.167, 0.133

## O=C(O)CC[C@@H](Br)c1ccccc1, C10H11BrO2

24
O=C(O)CC[C@@H](Br)c1ccccc1 C10H11BrO2
H -3.68 -2.00 -0.25
C 2.71 0.54 -0.38
C -1.75 -1.16 0.19
H -3.59 2.22 0.46
C -1.03 -0.01 0.49
H 3.19 1.23 -1.08
H -1.24 -2.11 0.11
O 2.44 -1.76 -1.08
C 1.20 0.70 -0.42
H 3.12 0.77 0.60
H -4.86 0.17 -0.08
C 0.45 -0.09 0.64
C -1.71 1.21 0.58
H 0.95 1.76 -0.32
Br 0.98 0.54 2.44
C -3.08 1.28 0.38
H -1.16 2.11 0.84
C 3.16 -0.84 -0.76
H 0.77 -1.13 0.63
C -3.79 0.12 0.07
H 0.82 0.37 -1.38
H 4.71 -1.87 -0.96
C -3.13 -1.10 -0.02
O 4.50 -0.96 -0.70

Rotational constants (GHz): 0.866, 0.361, 0.288

## C=CCCOCOCCl, C6H11ClO2

20
C=CCCOCOCCl C6H11ClO2
Cl 3.40 1.90 0.84
C 1.28 1.13 -1.39
O 0.69 -0.08 -1.04
H -1.09 0.77 -0.41
H -0.85 -2.15 -1.22
H -1.37 -1.97 2.87
C -0.84 -1.65 0.85
H 1.33 0.84 1.15
H 0.85 1.54 -2.30
H -2.77 -1.70 1.70
C -0.73 -0.03 -1.06
H 0.22 -1.74 1.04
O 1.07 2.14 -0.42
H 1.25 2.60 1.51
C 1.59 1.84 0.82
H 2.34 0.93 -1.50
C -1.71 -1.78 1.86
H -1.07 0.16 -2.08
C -1.25 -1.37 -0.57
H -2.33 -1.38 -0.65

Rotational constants (GHz): 2.224, 0.628, 0.537

## O=C(C1CCC1)n1ncnc1Cl, C7H8ClN3O

20
O=C(C1CCC1)n1ncnc1Cl C7H8ClN3O
N -0.58 0.53 1.90
O -1.34 -1.51 -0.86
H 3.03 0.52 -1.33
C 0.72 -0.40 -0.33
H 2.10 0.86 -2.80
H -1.21 1.46 3.66
C 1.41 -0.93 -1.60
H 1.24 1.78 -0.12
C 0.96 1.04 -0.85
C -0.70 -0.82 -0.12
N -2.70 0.28 2.66
Cl -3.79 -1.31 0.84
H 2.08 -1.79 -1.49
C -1.46 0.83 2.83
C -2.57 -0.40 1.56
N -1.30 -0.28 1.06
H 1.30 -0.57 0.57
H 0.10 1.40 -1.42
H 0.67 -1.15 -2.37
C 2.05 0.46 -1.79

Rotational constants (GHz): 1.653, 0.545, 0.430